# Isomers (computed, gas phase, 298.15 K)

## C7H6ClF3 (±0.2 kcal/mol)

isomer: ΔH relative to the lowest isomer listed (kcal/mol)
FC(F)(F)[C@@H]1C=C[C@@H](Cl)C=C1: 0.0
FC(F)(F)[C@@H]1C=C[C@H](Cl)C=C1: 0.5

## C6H12O4S (±0.2 kcal/mol)

CS(=O)(=O)/C=C/[C@H](O)CCO: 0.0
CS(=O)(=O)/C=C\[C@H](O)CCO: 2.3

## C12H18ClNO (±0.7 kcal/mol)

CC(C)(C)[C@](N)(O)Cc1ccc(Cl)cc1: 0.0
COc1ccc(CC[C@H](Cl)N(C)C)cc1: 22.4

## C6H9NOS (±0.4 kcal/mol)

CCC(=O)SCCC#N: 0.0
CCCSC(=O)CC#N: 4.1

## C7H13NO2 (±0.2 kcal/mol)

CC(=O)N[C@H]1CCC[C@@H]1O: 0.0
CC(=O)N[C@H]1CCC[C@H]1O: 2.1

## C16H20N4 (±0.3 kcal/mol)

C[C@H]([C@@H]1CCc2ccccc2C1)N(N)c1cnccn1: 0.0
C[C@H]([C@H]1CCc2ccccc2C1)N(N)c1cnccn1: 0.1

## C9H11NO (±0.2 kcal/mol)

CCO/N=C/c1ccccc1: 0.0
CCO/N=C\c1ccccc1: 2.0

## C14H26N2O (±0.7 kcal/mol)

CC(C)(C)[C@H]1[C@@H]2CCCC[C@H]2NC[C@H]1C(N)=O: 0.0
CC(C)(C)C[C@]1(C(N)=O)CCC[C@@H]2NCC[C@@H]21: 8.1
CCN(C)[C@H]1CC[C@]2(NC(C)=O)CCCC[C@H]12: 10.9
CN(C)[C@H]1C[C@H]2C[C@H]3CNC[C@H]3C[C@@H]2C[C@@H]1O: 26.8
C1CC[C@H]2OCCCC[C@@H]3CNCC[C@]32NC1: 43.8
C[C@H]([C@H]1[C@@H]2CCCCC[C@@H]2CN1CN)[C@H]1CO1: 54.0